A distorted molecule: calculated positions (Å) and forces (kcal/mol/Å, ±0.2); atoms in the order of the SMILES, hydrogens last

FC(F)(F)c1cccc(CCl)c1:

Energy above the relaxed shape: 9.5 kcal/mol

atom x y z Fx Fy Fz
F1 0.277 3.247 1.339 -0.5 -7.9 -9.5
C2 -0.381 2.089 1.490 -24.7 31.9 40.9
F3 -1.719 2.399 1.348 32.5 -15.3 -1.6
F4 -0.218 1.786 2.817 -4.8 -4.5 -23.4
C5 0.092 1.002 0.597 24.2 42.9 7.0
C6 1.433 1.036 0.159 -11.3 -18.0 -3.7
C7 1.891 0.029 -0.655 -55.4 -21.3 0.8
C8 0.988 -1.014 -1.073 17.3 41.1 29.9
C9 -0.310 -1.022 -0.635 -26.8 27.2 21.2
C10 -1.283 -2.116 -0.998 19.0 11.6 -55.9
Cl11 -1.252 -3.421 0.146 -1.5 -16.6 14.9
C12 -0.775 0.064 0.209 -8.0 -72.2 -36.3
H13 2.083 1.822 0.450 7.7 12.6 6.9
H14 2.882 0.005 -0.976 32.6 0.2 -11.6
H15 1.369 -1.789 -1.661 8.8 -24.5 -20.3
H16 -0.995 -2.511 -2.021 -6.1 4.6 29.0
H17 -2.298 -1.753 -1.121 -1.3 2.4 8.1
H18 -1.806 0.028 0.520 -1.7 5.9 3.9